Calculated enthalpies of isomers (gas phase, 298.15 K, ±1 kJ/mol):

C11H10N2O2:

| isomer | ΔH relative to the lowest isomer listed (kJ/mol) |
| --- | --- |
| CC(=O)O/C=N\Cc1ccc(C#N)cc1 | 0 |
| CC(=O)O/C=N/Cc1ccc(C#N)cc1 | 2 |

C5H5F3O3S:

| isomer | ΔH relative to the lowest isomer listed (kJ/mol) |
| --- | --- |
| O=C(/C=C/[C@@H](O)S)OC(F)(F)F | 0 |
| O=C(/C=C\[C@@H](O)S)OC(F)(F)F | 9 |

C10H10O3S:

| isomer | ΔH relative to the lowest isomer listed (kJ/mol) |
| --- | --- |
| CC(=O)/C=C\C(=O)OCc1cccs1 | 15 |
| CC(=O)/C=C/C(=O)OCc1cccs1 | 0 |

C4H8ClN:

| isomer | ΔH relative to the lowest isomer listed (kJ/mol) |
| --- | --- |
| NC[C@@H]1C[C@@H]1Cl | 0 |
| NC[C@@H]1C[C@H]1Cl | 1 |

C7H12O6:

| isomer | ΔH relative to the lowest isomer listed (kJ/mol) |
| --- | --- |
| COC(=O)C[C@@H](O)[C@H](O)CC(=O)O | 0 |
| COC(=O)C[C@@H](O)[C@@H](O)CC(=O)O | 8 |

C15H19N3O3:

| isomer | ΔH relative to the lowest isomer listed (kJ/mol) |
| --- | --- |
| OCC[C@@H](O)c1nnc(CCC/C=C/c2ccncc2)o1 | 0 |
| OCC[C@@H](O)c1nnc(CCC/C=C\c2ccncc2)o1 | 1 |

C9H16N2O2:

| isomer | ΔH relative to the lowest isomer listed (kJ/mol) |
| --- | --- |
| NC(=O)[C@@H]1NC[C@H]2CCCC[C@@H]2O1 | 0 |
| NC(=O)[C@@H]1NC[C@@H]2CCCC[C@@H]2O1 | 3 |
| NC(=O)[C@@H]1NC[C@@H]2CCCC[C@H]2O1 | 6 |
| NC(=O)[C@@H]1NC[C@H]2CCCC[C@H]2O1 | 21 |

C7H10O2S:

| isomer | ΔH relative to the lowest isomer listed (kJ/mol) |
| --- | --- |
| CC(=O)O/C(=C/S)C1CC1 | 4 |
| CC(=O)O/C(=C\S)C1CC1 | 0 |